Proton affinities (calculated, gas phase, 298.15 K, ±0.4 kcal/mol)

**c1cc(C2CO2)on1**

ion formed	atom	proton affinity (kcal/mol)
c1cc(C2CO2)o[nH+]1	N	204.8
c1cc(C2C[OH+]2)on1	O	186.6

**c1cnoc1**

ion formed	atom	proton affinity (kcal/mol)
c1c[nH+]oc1	N	201.5

**C#Cc1cncs1**

ion formed	atom	proton affinity (kcal/mol)
C#Cc1c[nH+]cs1	N	214.0

**C=C(C)c1cncs1**

ion formed	atom	proton affinity (kcal/mol)
C=C(C)c1c[nH+]cs1	N	219.7